# Electron affinities of radicals (computed, isolated molecules, 298.15 K, from a machine-learned potential, ±0.5 kcal/mol)

radical,anion,electron affinity (kcal/mol)
C=CCN1C=C[N]C=C1,C=CCN1C=C[N-]C=C1,13.1
CS(=O)(=O)C1(N[O])CC1,CS(=O)(=O)C1(N[O-])CC1,32.8
[NH]CC1CC(S)OC1=O,[NH-]CC1CC(S)OC1=O,33.5
c1snc2c1[N]CCC2,c1snc2c1[N-]CCC2,34.6
CS(=O)(=O)C1([N]O)CC1,CS(=O)(=O)C1([N-]O)CC1,35.2
C[CH]C(=O)N(C)CSC,C[CH-]C(=O)N(C)CSC,38.5
O=C1CCCC[C]1Cl,O=C1CCCC[C-]1Cl,43.2
CC(C)C(C)(C)[CH]C=O,CC(C)C(C)(C)[CH-]C=O,44.2
COCNC(=O)[CH]SC,COCNC(=O)[CH-]SC,44.9
O=C1[CH]CCCC1Cl,O=C1[CH-]CCCC1Cl,45.3
NC[C]1CC(S)OC1=O,NC[C-]1CC(S)OC1=O,46.1
[CH2]S(=O)(=O)C1(NO)CC1,[CH2-]S(=O)(=O)C1(NO)CC1,61.0
NCC1CC([S])OC1=O,NCC1CC([S-])OC1=O,65.9
COC[N]C(=O)CSC,COC[N-]C(=O)CSC,70.2
[C]#CC(CC)CF,[C-]#CC(CC)CF,73.8
CSCC1=N[N]N=N1,CSCc1nn[n-]n1,93.6